## Proton affinities (computed, isolated molecules, 298.15 K, ±2 kJ/mol)

### CN(CS)C(=O)CBr

ion formed,atom,proton affinity (kJ/mol)
CN(CS)C(=[OH+])CBr,O,881

### COCC(=O)C=CCS

ion formed,atom,proton affinity (kJ/mol)
COCC(=[OH+])C=CCS,O,883
COCC(=O)C=CC[SH2+],S,788

### CSc1ccc(C#N)nn1

ion formed,atom,proton affinity (kJ/mol)
CSc1ccc(C#N)n[nH+]1,N,882
CSc1ccc(C#N)[nH+]n1,N,878
CSc1ccc(C#[NH+])nn1,N,798
C[SH+]c1ccc(C#N)nn1,S,763

### CC(=O)NN1CC(Br)CC1=O

ion formed,atom,proton affinity (kJ/mol)
CC(=O)NN1CC(Br)CC1=[OH+],O,886
CC(=[OH+])NN1CC(Br)CC1=O,O,884

### NC(=O)Nc1ccco1

ion formed,atom,proton affinity (kJ/mol)
NC(=[OH+])Nc1ccco1,O,883

### CCCC(O)C=O

ion formed,atom,proton affinity (kJ/mol)
CCCC(O)C=[OH+],O,806
CCCC([OH2+])C=O,O,790

### COC(=O)c1ccccc1Cc1ccccc1

ion formed,atom,proton affinity (kJ/mol)
COC(=[OH+])c1ccccc1Cc1ccccc1,O,889
C[OH+]C(=O)c1ccccc1Cc1ccccc1,O,806

### CC(CCC#N)C(C)(C)C

ion formed,atom,proton affinity (kJ/mol)
CC(CCC#[NH+])C(C)(C)C,N,808